# Electron affinities of radicals (calculated, isolated molecules, 298.15 K, machine-learned potential, ±2 kJ/mol)

{"radical": "CC(C)(C)CC[S]", "anion": "CC(C)(C)CC[S-]", "electron_affinity_kj_per_mol": 194}
{"radical": "[CH2]S(=O)C(O)C=CCN", "anion": "[CH2-]S(=O)C(O)C=CCN", "electron_affinity_kj_per_mol": 208}
{"radical": "CS(=O)[C](O)C=CCN", "anion": "CS(=O)[C-](O)C=CCN", "electron_affinity_kj_per_mol": 124}
{"radical": "CS(=O)C(O)C=CC[NH]", "anion": "CS(=O)C(O)C=CC[NH-]", "electron_affinity_kj_per_mol": 134}
{"radical": "[O]N=Cc1cncnc1", "anion": "[O-]N=Cc1cncnc1", "electron_affinity_kj_per_mol": 220}